Conformers of OCC[C@H]1CCC[C@@H]2NCC[C@@H]12 (calculated, isolated molecules, atoms numbered as in the SMILES, hydrogens last, ±0.1 kcal/mol):

{"conformer": "1", "shape": "H13-O1-C2-C3 179°; O1-C2-C3-C4 57°; C2-C3-C4-C5 57°; C3 on C4 axial; N9 on C8 equatorial; C11 on C12 equatorial", "relative_energy_kcal_per_mol": 0.00}
{"conformer": "2", "shape": "H13-O1-C2-C3 61°; O1-C2-C3-C4 59°; C2-C3-C4-C5 68°; C3 on C4 axial; N9 on C8 equatorial; C11 on C12 equatorial", "relative_energy_kcal_per_mol": 0.20}
{"conformer": "3", "shape": "H13-O1-C2-C3 180°; O1-C2-C3-C4 176°; C2-C3-C4-C5 140°; C3 on C4 axial; N9 on C8 equatorial; C11 on C12 equatorial", "relative_energy_kcal_per_mol": 0.65}
{"conformer": "4", "shape": "H13-O1-C2-C3 -178°; O1-C2-C3-C4 -83°; C2-C3-C4-C5 57°; C3 on C4 axial; N9 on C8 equatorial; C11 on C12 equatorial", "relative_energy_kcal_per_mol": 0.75}
{"conformer": "5", "shape": "H13-O1-C2-C3 65°; O1-C2-C3-C4 -70°; C2-C3-C4-C5 140°; C3 on C4 axial; N9 on C8 equatorial; C11 on C12 equatorial", "relative_energy_kcal_per_mol": 1.04}